**Bonds broken and formed, computed (isolated molecules, 298.15 K, bond dissociation enthalpies in kJ/mol, from a machine-learned potential, ±2 kJ/mol)**

CC1CCN(N(C)C)C1 + F → CN(C)N1CCC(F)C1 + C: ΔH 24 kJ/mol
  broken: C-C in CC1CCN(N(C)C)C1 365, F-H in F 570
  formed: C-F in CN(C)N1CCC(F)C1 473, C-H in C 438

CC1CCN([N+](=O)[O-])C1 + Br → O=[N+]([O-])N1CCC(Br)C1 + C: ΔH 12 kJ/mol
  broken: C-C in CC1CCN([N+](=O)[O-])C1 371, Br-H in Br 365
  formed: C-Br in O=[N+]([O-])N1CCC(Br)C1 286, C-H in C 438

CC1CCNC1 + Cl → CC1(Cl)CCNC1 + [H][H]: ΔH 41 kJ/mol
  broken: C-H in CC1CCNC1 399, Cl-H in Cl 431
  formed: C-Cl in CC1(Cl)CCNC1 354, H-H in [H][H] 435

CCC1CCN(Br)C1 + OO → OCC1CCN(Br)C1 + CO: ΔH -200 kJ/mol
  broken: C-C in CCC1CCN(Br)C1 376, O-O in OO 210
  formed: C-O in OCC1CCN(Br)C1 402, C-O in CO 384

CCC1CCN(CC)C1 + OO → O + CCN1CCC(C(C)O)C1: ΔH -282 kJ/mol
  broken: H-C in CCC1CCN(CC)C1 414, O-O in OO 210
  formed: H-O in O 496, C-O in CCN1CCC(C(C)O)C1 410

CCC1CCN(CN)C1 + CCl → CCC1CCN(CC)C1 + NCl: ΔH 88 kJ/mol
  broken: C-N in CCC1CCN(CN)C1 335, C-Cl in CCl 350
  formed: C-C in CCC1CCN(CC)C1 341, N-Cl in NCl 256

CCC1CCN(Cl)C1 + CCl → CCCC1CCN(Cl)C1 + Cl: ΔH -31 kJ/mol
  broken: C-H in CCC1CCN(Cl)C1 424, C-Cl in CCl 350
  formed: C-C in CCCC1CCN(Cl)C1 374, H-Cl in Cl 431

CCC1CCN(F)C1 + Cl → FN1CCC(CCCl)C1 + [H][H]: ΔH 63 kJ/mol
  broken: C-H in CCC1CCN(F)C1 424, Cl-H in Cl 431
  formed: C-Cl in FN1CCC(CCCl)C1 357, H-H in [H][H] 435